Geometry, calculated (gas phase, Å, at the energy minimum):

CC(C)(C)[C@@H]1C(=O)N[C@@H]1[SiH3], C7H15NOSi:

25
CC(C)(C)[C@@H]1C(=O)N[C@@H]1[SiH3] C7H15NOSi
C 0.7866 0.3636 -1.7439
H -0.2166 -2.7468 -0.6427
C 0.2571 -2.0332 -1.3167
H 0.6062 1.4062 -1.4798
H -0.6265 0.2320 3.3300
H 0.4698 0.2288 -2.7790
C 0.5824 -0.5203 0.5913
H -2.0264 -1.0326 -0.2896
H 1.3231 -2.2611 -1.3651
C 0.5744 0.7746 1.4826
H -0.0945 3.2498 2.2967
Si 0.0455 2.5226 1.0172
H 1.5616 0.8832 1.9475
H -1.2314 2.6048 0.2904
H -1.7077 0.6898 -0.5132
H 1.1141 3.1622 0.2253
H 1.5777 -0.9690 0.6023
O -0.7738 -2.2175 1.9128
C 0.0279 -0.5985 -0.8343
N -0.3571 0.0534 2.3756
H -0.1633 -2.1645 -2.3144
H 1.8618 0.1832 -1.6938
C -0.2965 -1.1342 1.6955
C -1.4709 -0.3058 -0.8824
H -1.8234 -0.3708 -1.9124

Rotational constants (GHz): 1.366, 1.046, 0.708

CC(=O)C[C@@H]1CC[C@@H]1[C@@H]1CO1, C9H14O2:

25
CC(=O)C[C@@H]1CC[C@@H]1[C@@H]1CO1 C9H14O2
C -2.1512 -0.7102 0.8183
C 0.8996 -1.2980 -2.2520
C 2.3713 1.5162 1.4156
C 0.2863 -0.1250 -1.6334
H 2.9248 2.4317 1.2310
O 0.6885 2.4727 0.0287
C -1.2512 0.4883 0.4319
H -1.8010 0.1672 -1.6433
H -3.2005 -0.5066 0.6124
H 1.5836 -1.1716 -3.0807
H -2.1412 -2.1779 -0.9098
O 1.3805 -0.8092 -0.9953
H 2.3297 1.3023 2.4832
H 0.5120 -0.3953 1.3347
H -2.0550 -1.0924 1.8333
H -0.2772 0.8178 2.3184
H 0.3867 -2.2505 -2.1968
C -1.0418 -0.2008 -0.9500
H -0.6437 -2.1021 0.0427
C -1.4992 -1.5310 -0.3164
H 2.8771 0.6792 0.9314
H 0.5648 0.8505 -2.0141
C 0.9888 1.6135 0.8304
C -0.0029 0.5666 1.2878
H -1.7289 1.4644 0.3920

Rotational constants (GHz): 1.459, 1.008, 0.735

CC(=O)C[C@@H]1CC[C@H]1[C@@H]1CO1, C9H14O2:

25
CC(=O)C[C@@H]1CC[C@H]1[C@@H]1CO1 C9H14O2
C 0.4903 0.2195 -0.1775
H -0.0966 -3.3758 -2.2860
C 1.3235 0.9746 1.6517
H 1.5922 2.0093 1.4370
C 0.5696 -1.3417 -2.1626
H -1.1924 -0.7033 -1.1565
C -0.1143 0.6690 1.1721
C -0.1552 -0.9383 -0.8972
H -0.5205 -0.1945 1.7050
C -0.0150 -2.5003 -2.9301
H -0.2079 -1.8151 -0.2431
H -2.6239 2.8186 2.3913
H 1.5697 0.7492 2.6864
H -2.2361 1.1086 2.9422
H -0.8208 2.6788 0.6612
H 1.9275 -0.9973 0.9239
O -2.4699 1.3682 0.8448
H -1.0237 -2.2496 -3.2600
H 0.6070 -2.7274 -3.7899
H 0.5658 1.0794 -0.8465
C -1.1262 1.7622 1.1584
C -2.1866 1.8563 2.1597
C 1.8375 0.0232 0.5480
H 2.7424 0.2873 0.0093
O 1.5633 -0.7606 -2.5417

Rotational constants (GHz): 1.905, 0.600, 0.491

FC(F)[C@@H](Cl)Cc1ccc(Cl)cc1, C9H8Cl2F2:

21
FC(F)[C@@H](Cl)Cc1ccc(Cl)cc1 C9H8Cl2F2
C 1.7224 -0.3003 -0.2073
H -1.9335 0.2251 -0.7671
F -2.9927 2.2795 0.2461
C 2.3940 -1.5108 -0.0797
C -0.0876 -1.1509 1.1151
H 3.3593 -1.6617 -0.5393
H 0.1305 -3.1748 1.8200
H -2.9088 2.3349 -1.7462
C 1.8080 -2.5355 0.6498
C -0.2682 1.1897 0.2209
H -1.0507 -1.0138 1.5908
C 0.4771 -0.1052 0.3857
H -0.7908 1.4370 1.1469
H 0.4163 2.0065 -0.0020
Cl -0.5596 0.9961 -2.4914
C -1.3166 1.1145 -0.8814
C -2.2413 2.3153 -0.8874
F -1.5357 3.4685 -0.8633
C 0.5683 -2.3675 1.2521
Cl 2.6370 -4.0459 0.8172
H 2.1723 0.4993 -0.7797

Rotational constants (GHz): 1.559, 0.247, 0.229

C#CCO/C=C\c1ccco1, C9H8O2:

19
C#CCO/C=C\c1ccco1 C9H8O2
H -1.5332 2.6455 2.8961
C -0.8766 1.1182 1.3771
C 2.7290 -1.6897 -0.9762
C -1.3681 0.8992 0.1223
C -0.0930 -0.9410 -0.9233
C -2.5314 2.5520 0.9701
C -1.6374 2.1962 1.9248
H 2.1634 -2.2373 0.9728
H -0.0737 0.5725 1.8361
C 1.7128 -2.1018 -0.0066
C 3.5543 -1.3442 -1.7823
H -3.3011 3.2993 0.9213
C -1.0569 -0.0136 -0.9480
H 4.2843 -1.0334 -2.4878
H 0.1000 -1.5864 -1.7702
H -1.6521 0.0629 -1.8450
H 1.2684 -3.0507 -0.3152
O -2.3860 1.7765 -0.1348
O 0.6972 -1.1241 0.1689

Rotational constants (GHz): 3.246, 0.492, 0.470